Computed conformers (gas phase, atoms numbered as in the SMILES, hydrogens last, machine-learned potential, ±0.4 kJ/mol):

**FCSc1ccc2c(c1)CCC2**

| conformer | shape | relative energy (kJ/mol) |
| --- | --- | --- |
| 1 | F1-C2-S3-C4 80°; C2-S3-C4-C5 128° | 0.00 |
| 2 | F1-C2-S3-C4 -80°; C2-S3-C4-C5 55° | 0.32 |
| 3 | F1-C2-S3-C4 -178°; C2-S3-C4-C5 88° | 16.42 |

**CS[C@@H]1CC[C@@H]1N(C)c1cnsc1**

| conformer | shape | relative energy (kJ/mol) |
| --- | --- | --- |
| 1 | C1-S2-C3-C4 179°; C5-C6-N7-C8 -29°; C6-N7-C9-C10 -12° | 0.00 |
| 2 | C1-S2-C3-C4 -77°; C5-C6-N7-C8 54°; C6-N7-C9-C10 176° | 0.90 |
| 3 | C1-S2-C3-C4 -78°; C5-C6-N7-C8 -172°; C6-N7-C9-C10 -169° | 1.36 |
| 4 | C1-S2-C3-C4 -76°; C5-C6-N7-C8 -171°; C6-N7-C9-C10 -61° | 2.78 |
| 5 | C1-S2-C3-C4 -172°; C5-C6-N7-C8 -42°; C6-N7-C9-C10 -40° | 3.95 |